Computed reaction thermochemistry (isolated molecules, 298.15 K, machine-learned potential, ±0.03 eV)

reaction,type,heat of reaction (eV),Gibbs energy of reaction (eV)
N#CC1CN(O)CCO1 + O -> NC(=O)C1CN(O)CCO1,addition of water to the C≡N bond,-1.027,-0.537
N#CC1CN(O)CCO1 + C -> C#N + CC1CN(O)CCO1,exchange of groups with methane,0.106,0.093
N#CC1CN(O)CCO1 + ClCl -> N#CC1OCCN(O)C1Cl + Cl,chlorination of a saturated carbon,-1.252,-1.221
N#CC1CN(O)CCO1 + ClCl -> N#CC1CN(O)C(Cl)CO1 + Cl,chlorination of a saturated carbon,-1.306,-1.280
N#CCC=CC(=O)CO + Br -> N#CCC(Br)CC(=O)CO,addition of hydrogen bromide to the C=C bond,-0.665,-0.186
N#CCC=CC(=O)CO + BrBr -> N#CCC(Br)C(Br)C(=O)CO,addition of bromine to the C=C bond,-0.955,-0.441
N#CCC=CC(=O)CO + O -> NC(=O)CC=CC(=O)CO,addition of water to the C≡N bond,-0.834,-0.309
N#CCC=CC(=O)CO + O -> N#CCC=CC(O)(O)CO,hydration of the carbonyl group,-0.221,0.295